## Conformers, calculated (gas phase, atoms numbered as in the SMILES, hydrogens last, ±0.1 kcal/mol)

### CC(C)[SiH2]OCC(N)=O

conformer: shape, ΔE (kcal/mol)
- 1: C1-C2-Si4-O5 -179°; C2-Si4-O5-C6 179°; Si4-O5-C6-C7 179°; O5-C6-C7-N8 0°; C6-C7-N8-H21 180°, 0.00
- 2: C1-C2-Si4-O5 54°; C2-Si4-O5-C6 64°; Si4-O5-C6-C7 178°; O5-C6-C7-N8 1°; C6-C7-N8-H21 -179°, 0.05
- 3: C1-C2-Si4-O5 62°; C2-Si4-O5-C6 -177°; Si4-O5-C6-C7 -179°; O5-C6-C7-N8 0°; C6-C7-N8-H21 180°, 0.05
- 4: C1-C2-Si4-O5 65°; C2-Si4-O5-C6 89°; Si4-O5-C6-C7 -179°; O5-C6-C7-N8 0°; C6-C7-N8-H21 -2°, 0.71
- 5: C1-C2-Si4-O5 -176°; C2-Si4-O5-C6 88°; Si4-O5-C6-C7 -154°; O5-C6-C7-N8 0°; C6-C7-N8-H21 -176°, 0.71

### NC(=O)/C=N/CC(F)F

- 1: H10-N1-C2-O3 -1°; N1-C2-C4-N5 1°; C4-N5-C6-C7 125°; N5-C6-C7-F8 175°, 0.00
- 2: H10-N1-C2-O3 3°; N1-C2-C4-N5 -1°; C4-N5-C6-C7 -121°; N5-C6-C7-F8 58°, 1.31
- 3: H10-N1-C2-O3 1°; N1-C2-C4-N5 0°; C4-N5-C6-C7 180°; N5-C6-C7-F8 59°, 2.57

### NC(=O)/C=N\CC(F)F

- 1: H10-N1-C2-O3 -179°; N1-C2-C4-N5 -62°; C4-N5-C6-C7 113°; N5-C6-C7-F8 -68°, 0.00
- 2: H10-N1-C2-O3 -176°; N1-C2-C4-N5 -167°; C4-N5-C6-C7 163°; N5-C6-C7-F8 -70°, 0.41
- 3: H10-N1-C2-O3 177°; N1-C2-C4-N5 159°; C4-N5-C6-C7 89°; N5-C6-C7-F8 177°, 1.62
- 4: H10-N1-C2-O3 4°; N1-C2-C4-N5 -62°; C4-N5-C6-C7 111°; N5-C6-C7-F8 -62°, 2.01

### C=CCC(=O)/N=C/c1ccco1

- 1: C1-C2-C3-C4 129°; C2-C3-C4-O5 11°; C3-C4-N6-C7 147°; N6-C7-C8-C9 -1°, 0.00
- 2: C1-C2-C3-C4 -117°; C2-C3-C4-O5 129°; C3-C4-N6-C7 143°; N6-C7-C8-C9 -2°, 0.13
- 3: C1-C2-C3-C4 129°; C2-C3-C4-O5 11°; C3-C4-N6-C7 146°; N6-C7-C8-C9 179°, 0.36
- 4: C1-C2-C3-C4 114°; C2-C3-C4-O5 111°; C3-C4-N6-C7 140°; N6-C7-C8-C9 -1°, 0.68

### O=S(=O)(Nc1nncc2c1C[C@@H](F)C[C@H]2C(F)(F)F)c1cnno1

- 1: O1-S2-N4-C5 49°; S2-N4-C5-N6 100°; C14-C15-C16-F17 -170°; O1-S2-C20-C21 -4°, 0.00
- 2: O1-S2-N4-C5 -169°; S2-N4-C5-N6 104°; C14-C15-C16-F17 -171°; O1-S2-C20-C21 5°, 0.26
- 3: O1-S2-N4-C5 -176°; S2-N4-C5-N6 93°; C14-C15-C16-F17 -160°; O1-S2-C20-C21 -137°, 1.84

### CSCC(=O)N(C)CC1CC1

- 1: C1-S2-C3-C4 61°; S2-C3-C4-O5 -101°; C3-C4-N6-C7 -8°; C4-N6-C8-C9 96°; N6-C8-C9-C10 -80°, 0.00
- 2: C1-S2-C3-C4 64°; S2-C3-C4-O5 -99°; C3-C4-N6-C7 -12°; C4-N6-C8-C9 86°; N6-C8-C9-C10 86°, 0.43
- 3: C1-S2-C3-C4 -59°; S2-C3-C4-O5 101°; C3-C4-N6-C7 -10°; C4-N6-C8-C9 89°; N6-C8-C9-C10 155°, 0.62
- 4: C1-S2-C3-C4 -56°; S2-C3-C4-O5 99°; C3-C4-N6-C7 -177°; C4-N6-C8-C9 130°; N6-C8-C9-C10 -144°, 0.78